Heats of reaction (computed, isolated molecules, 298.15 K, machine-learned potential, ±0.8 kcal/mol)

reaction                                                                     heat of reaction (kcal/mol)  ΔG (kcal/mol)
SCOc1cccc(C2CC2)c1 + O[N+](=O)[O-] → O=[N+]([O-])c1ccc(C2CC2)cc1OCS + O      -25.1                        -23.7
SCOc1cccc(C2CC2)c1 + ClCl → SCOc1cccc(C2(Cl)CC2)c1 + Cl                      -28.9                        -27.9
CCC(=O)Nc1cccc(S(C)(=O)=O)c1 + ClCl → CCC(=O)Nc1cc(Cl)cc(S(C)(=O)=O)c1 + Cl  -28.3                        -27.8
CCC(=O)Nc1cccc(S(C)(=O)=O)c1 + ClCl → CCC(=O)Nc1cc(S(C)(=O)=O)ccc1Cl + Cl    -29.3                        -28.7
CN(C[N+](=O)[O-])C(=O)CC(F)(F)F + O → CNC[N+](=O)[O-] + O=C(O)CC(F)(F)F      2.1                          0.0
CN(C[N+](=O)[O-])C(=O)CC(F)(F)F + C → CC(=O)N(C)C[N+](=O)[O-] + CC(F)(F)F    -3.9                         -5.9
COCC(=O)c1cccc(Br)c1 + C → COCC=O + Cc1cccc(Br)c1                            9.0                          5.2
COCC(=O)c1cccc(Br)c1 + CO → COCC(O)(OC)c1cccc(Br)c1                          -11.7                        1.5